## Conformers (calculated, gas phase, atoms numbered as in the SMILES, hydrogens last, ±0.1 kcal/mol)

### C[S@](=O)/C=C/C=C/Br

conformer: shape | ΔE (kcal/mol)
1: C1-S2-C4-C5 119°; C4-C5-C6-C7 180° | 0.00
2: C1-S2-C4-C5 -121°; C4-C5-C6-C7 -179° | 1.86
3: C1-S2-C4-C5 119°; C4-C5-C6-C7 -35° | 2.92
4: C1-S2-C4-C5 -120°; C4-C5-C6-C7 -32° | 4.68
5: C1-S2-C4-C5 -122°; C4-C5-C6-C7 34° | 4.73

### C[S@](=O)/C=C/C=C\Br

1: C1-S2-C4-C5 118°; C4-C5-C6-C7 179° | 0.00
2: C1-S2-C4-C5 -119°; C4-C5-C6-C7 -178° | 1.37
3: C1-S2-C4-C5 118°; C4-C5-C6-C7 19° | 2.49
4: C1-S2-C4-C5 -121°; C4-C5-C6-C7 -32° | 4.73

### C[S@](=O)/C=C\C=C/Br

1: C1-S2-C4-C5 122°; C4-C5-C6-C7 -178° | 0.00
2: C1-S2-C4-C5 -113°; C4-C5-C6-C7 175° | 0.69